## Calculated deprotonation enthalpies (isolated molecules, 298.15 K, from a machine-learned potential, ±2 kJ/mol)

### CC(=O)OCNC(=O)C(C)N

ion formed,atom,deprotonation enthalpy (kJ/mol)
CC(=O)OC[N-]C(=O)C(C)N,N,1470
[CH2-]C(=O)OCNC(=O)C(C)N,C,1510
CC(=O)OCNC(=O)[C-](C)N,C,1549

### NC(COC(=O)OC(=O)c1ncns1)N(CO)c1ncc[nH]1

ion formed,atom,deprotonation enthalpy (kJ/mol)
NC(COC(=O)OC(=O)c1ncns1)N(CO)c1ncc[n-]1,N,1411

### N#CC1C=CCCC1

ion formed,atom,deprotonation enthalpy (kJ/mol)
N#C[C-]1C=CCCC1,C,1499

### C#Cc1ccc(C(=O)O)cc1

ion formed,atom,deprotonation enthalpy (kJ/mol)
C#Cc1ccc(C(=O)[O-])cc1,O,1408
[C-]#Cc1ccc(C(=O)O)cc1,C,1521

### C=Cc1ccncc1N

ion formed,atom,deprotonation enthalpy (kJ/mol)
C=Cc1ccncc1[NH-],N,1493

### CN(C)CC(=O)CBr

ion formed,atom,deprotonation enthalpy (kJ/mol)
CN(C)CC(=O)[CH-]Br,C,1480
CN(C)[CH-]C(=O)CBr,C,1486

### N=C(COc1ccccc1)OCCN

ion formed,atom,deprotonation enthalpy (kJ/mol)
N=C(COc1ccccc1)OCC[NH-],N,1609

### O=CCC(=O)C=CCCO

ion formed,atom,deprotonation enthalpy (kJ/mol)
O=C[CH-]C(=O)C=CCCO,C,1370
O=CCC(=O)C=CCC[O-],O,1510

### CC(=O)CC=CC=CC=O

ion formed,atom,deprotonation enthalpy (kJ/mol)
CC(=O)[CH-]C=CC=CC=O,C,1379
[CH2-]C(=O)CC=CC=CC=O,C,1488